Effects of one substituent, calculated (gas phase, 298.15 K, ±2 kJ/mol)

Bond dissociation enthalpy:

substituent       molecule                product                        bond dissociation enthalpy (kJ/mol)
dimethylamino     CCCC(=O)OCN(C)C         [CH2]CC + CN(C)CO[C]=O         384.5
amino             CCCC(=O)OCN             [CH2]CC + NCO[C]=O             386.2
methoxy           CCCC(=O)OCOC            [CH2]CC + COCO[C]=O            388.0
isopropyl         CCCC(=O)OCC(C)C         [CH2]CC + CC(C)CO[C]=O         390.5
cyclopropyl       CCCC(=O)OCC1CC1         [CH2]CC + O=[C]OCC1CC1         390.6
aminomethyl       CCCC(=O)OCCN            [CH2]CC + NCCO[C]=O            390.7
ethyl             CCCOC(=O)CCC            CCCO[C]=O + [CH2]CC            390.8
tert-butyl        CCCC(=O)OCC(C)(C)C      [CH2]CC + CC(C)(C)CO[C]=O      391.2
benzyl            CCCC(=O)OCCc1ccccc1     [CH2]CC + O=[C]OCCc1ccccc1     392.5
H                 CCCC(=O)OC              [CH2]CC + CO[C]=O              392.9
acetoxy           CCCC(=O)OCOC(C)=O       [CH2]CC + CC(=O)OCO[C]=O       394.0
hydroxy           CCCC(=O)OCO             [CH2]CC + O=[C]OCO             396.9
chloro            CCCC(=O)OCCl            [CH2]CC + O=[C]OCCl            397.5
trifluoromethoxy  CCCC(=O)OCOC(F)(F)F     [CH2]CC + O=[C]OCOC(F)(F)F     397.6
acetyl            CCCC(=O)OCC(C)=O        [CH2]CC + CC(=O)CO[C]=O        399.6
methoxycarbonyl   CCCC(=O)OCC(=O)OC       [CH2]CC + COC(=O)CO[C]=O       400.3
trifluoromethyl   CCCC(=O)OCC(F)(F)F      [CH2]CC + O=[C]OCC(F)(F)F      400.5
carboxy           CCCC(=O)OCC(=O)O        [CH2]CC + O=[C]OCC(=O)O        401.2
cyano             CCCC(=O)OCC#N           [CH2]CC + N#CCO[C]=O           402.6
nitro             CCCC(=O)OC[N+](=O)[O-]  [CH2]CC + O=[C]OC[N+](=O)[O-]  410.1

substituent     molecule                  product                            bond dissociation enthalpy (kJ/mol)
difluoromethyl  CS(=O)(=O)COCOCC(F)F      CS(=O)(=O)C[O] + [CH2]OCC(F)F      378.3
propargyl       C#CCCOCOCS(C)(=O)=O       C#CCCO[CH2] + CS(=O)(=O)C[O]       379.5
2-hydroxyethyl  CS(=O)(=O)COCOCCCO        CS(=O)(=O)C[O] + [CH2]OCCCO        380.2
isopropyl       CC(C)COCOCS(C)(=O)=O      [CH2]OCC(C)C + CS(=O)(=O)C[O]      381.5
cyclopropyl     CS(=O)(=O)COCOCC1CC1      CS(=O)(=O)C[O] + [CH2]OCC1CC1      382.3
H               COCOCS(C)(=O)=O           [CH2]OC + CS(=O)(=O)C[O]           382.9
dihydroxyboryl  CS(=O)(=O)COCOCB(O)O      CS(=O)(=O)C[O] + [CH2]OCB(O)O      383.4
fluoro          CS(=O)(=O)COCOCF          CS(=O)(=O)C[O] + [CH2]OCF          384.0
benzyl          CS(=O)(=O)COCOCCc1ccccc1  CS(=O)(=O)C[O] + [CH2]OCCc1ccccc1  385.1

Deprotonation enthalpy:

substituent      molecule                 product                      deprotonation enthalpy (kJ/mol)
methylsulfonyl   CC(=O)CCCCCS(C)(=O)=O    CC(=O)[CH-]CCCCS(C)(=O)=O    1455.6
carbamoyl        CC(=O)CCCCCC(N)=O        CC(=O)[CH-]CCCCC(N)=O        1457.0
acetamido        CC(=O)CCCCCNC(C)=O       CC(=O)[CH-]CCCCNC(C)=O       1460.6
trifluoromethyl  CC(=O)CCCCCC(F)(F)F      CC(=O)[CH-]CCCCC(F)(F)F      1491.3
formyl           CC(=O)CCCCCC=O           CC(=O)[CH-]CCCCC=O           1495.8
phenyl           CC(=O)CCCCCc1ccccc1      CC(=O)[CH-]CCCCc1ccccc1      1496.8
bromo            CC(=O)CCCCCBr            CC(=O)[CH-]CCCCBr            1497.7
nitro            CC(=O)CCCCC[N+](=O)[O-]  CC(=O)[CH-]CCCC[N+](=O)[O-]  1503.7
fluoro           CC(=O)CCCCCF             CC(=O)[CH-]CCCCF             1503.8
methoxycarbonyl  COC(=O)CCCCCC(C)=O       COC(=O)CCCC[CH-]C(C)=O       1509.3
amino            CC(=O)CCCCCN             CC(=O)[CH-]CCCCN             1510.2
acetoxy          CC(=O)CCCCCOC(C)=O       CC(=O)[CH-]CCCCOC(C)=O       1513.6
benzyl           CC(=O)CCCCCCc1ccccc1     CC(=O)[CH-]CCCCCc1ccccc1     1515.9
ethynyl          C#CCCCCCC(C)=O           C#CCCCC[CH-]C(C)=O           1520.0
ethyl            CCCCCCCC(C)=O            CCCCCC[CH-]C(C)=O            1520.6
isopropyl        CC(=O)CCCCCC(C)C         CC(=O)[CH-]CCCCC(C)C         1527.7
methyl           CCCCCCC(C)=O             CCCCC[CH-]C(C)=O             1529.1
vinyl            C=CCCCCCC(C)=O           C=CCCCC[CH-]C(C)=O           1529.2
H                CCCCCC(C)=O              CCCC[CH-]C(C)=O              1529.7
dimethylamino    CC(=O)CCCCCN(C)C         CC(=O)[CH-]CCCCN(C)C         1533.2